# Reaction energies, calculated (gas phase, 298.15 K, from a machine-learned potential, ±3 kJ/mol)

reaction	type	heat of reaction (kJ/mol)	ΔG (kJ/mol)	log10 K
C=C(N)C1CCCCN1 + water, O ⇌ NC(CO)C1CCCCN1	addition of water to the C=C bond	-23	25	-4.4
C=C(N)C1CCCCN1 + hydrogen chloride, Cl ⇌ CC(N)(Cl)C1CCCCN1	addition of hydrogen chloride to the C=C bond	-73	-27	4.8
C=C(N)C1CCCCN1 + methane, C ⇌ C=CN + CC1CCCCN1	exchange of groups with methane	26	16	-2.9
C=C(N)C1CCCCN1 + water, O ⇌ CC(N)(O)C1CCCCN1	addition of water to the C=C bond	-60	-11	2.0
C=C(N)C1CCCCN1 + bromine, BrBr ⇌ NC(Br)(CBr)C1CCCCN1	addition of bromine to the C=C bond	-106	-59	10.3
C=C(N)C1CCCCN1 + 1,3-butadiene, C=CC=C ⇌ NC1(C2CCCCN2)CC=CCC1	Diels-Alder reaction with 1,3-butadiene	-143	-79	13.8
C=C(N)C1CCCCN1 + hydrogen chloride, Cl ⇌ NC(CCl)C1CCCCN1	addition of hydrogen chloride to the C=C bond	-36	8	-1.5
C=C(N)C1CCCCN1 + hydrogen, [H][H] ⇌ CC(N)C1CCCCN1	hydrogenation of the C=C bond	-98	-63	11.0
C=C(N)CC(C)c1ccccc1 + hydrogen chloride, Cl ⇌ CC(CC(N)CCl)c1ccccc1	addition of hydrogen chloride to the C=C bond	-36	9	-1.6
C=C(N)CC(C)c1ccccc1 + nitric acid, O[N+](=O)[O-] ⇌ C=C(N)CC(C)c1ccc([N+](=O)[O-])cc1 + water, O	nitration of the aromatic ring with nitric acid	-129	-124	21.6
C=C(N)CC(C)c1ccccc1 + 1,3-butadiene, C=CC=C ⇌ CC(CC1(N)CC=CCC1)c1ccccc1	Diels-Alder reaction with 1,3-butadiene	-141	-76	13.3
C=C(N)CC(C)c1ccccc1 + nitric acid, O[N+](=O)[O-] ⇌ C=C(N)CC(C)c1ccccc1[N+](=O)[O-] + water, O	nitration of the aromatic ring with nitric acid	-118	-111	19.4
C=C(N)CC(C)c1ccccc1 + water, O ⇌ CC(CC(C)(N)O)c1ccccc1	addition of water to the C=C bond	-51	-2	0.4
C=C(N)CC(C)c1ccccc1 + hydrogen bromide, Br ⇌ CC(CC(N)CBr)c1ccccc1	addition of hydrogen bromide to the C=C bond	-44	1	-0.2
C=C(N)CC(C)c1ccccc1 + methane, C ⇌ C=C(N)CCC + toluene, Cc1ccccc1	exchange of groups with methane	19	5	-0.8
C=C(N)CC(C)c1ccccc1 + hydrogen bromide, Br ⇌ CC(CC(C)(N)Br)c1ccccc1	addition of hydrogen bromide to the C=C bond	-72	-25	4.5